Calculated vibrations (isolated molecules, harmonic):

**N#CCOC(=O)c1cccc(N)c1, C9H8N2O2**

Harmonic vibrations (cm^-1): 27, 67, 78, 105, 181, 198, 225, 292, 296, 301, 349, 395, 435, 467, 532, 540, 580, 614, 681, 693, 765, 813, 818, 903, 919, 929, 986, 993, 1014, 1023, 1051, 1090, 1133, 1144, 1188, 1266, 1266, 1323, 1346, 1355, 1405, 1498, 1502, 1531, 1639, 1655, 1673, 1782, 2311, 3080, 3128, 3176, 3192, 3201, 3230, 3573, 3677
Zero-point energy: 99.5 kcal/mol
Entropy at 298.15 K (vibrations below 60 cm^-1 counted as 60): 451.5 J/(mol K)
Rotational constants (GHz): 2.202, 0.374, 0.320

**Cc1ccc(C[C@@](O)(Br)C#N)cc1, C10H10BrNO**

Harmonic vibrations (cm^-1): 9, 36, 57, 84, 128, 140, 187, 215, 299, 316, 346, 371, 397, 410, 422, 460, 487, 554, 582, 624, 651, 726, 772, 818, 847, 860, 881, 964, 973, 991, 1015, 1038, 1042, 1066, 1132, 1176, 1206, 1231, 1238, 1247, 1328, 1334, 1353, 1418, 1420, 1445, 1478, 1497, 1501, 1556, 1622, 1665, 2296, 3042, 3055, 3110, 3126, 3132, 3166, 3177, 3184, 3196, 3732
Zero-point energy: 111.3 kcal/mol
Entropy at 298.15 K (vibrations below 60 cm^-1 counted as 60): 481.5 J/(mol K)
Rotational constants (GHz): 1.236, 0.337, 0.293

**NC[C@H]1[C@@H]2C=CC=C[C@@H]21, C8H11N**

Harmonic vibrations (cm^-1): 92, 125, 180, 260, 268, 343, 386, 467, 532, 603, 622, 670, 750, 779, 836, 873, 915, 938, 957, 970, 979, 986, 1022, 1043, 1092, 1101, 1113, 1122, 1181, 1189, 1202, 1242, 1311, 1357, 1382, 1395, 1430, 1450, 1480, 1496, 1605, 1666, 1678, 3036, 3081, 3138, 3144, 3156, 3174, 3178, 3192, 3203, 3495, 3579
Zero-point energy: 109.3 kcal/mol
Entropy at 298.15 K (vibrations below 60 cm^-1 counted as 60): 369.5 J/(mol K)
Rotational constants (GHz): 3.629, 1.112, 0.950